# Proton affinities (calculated, gas phase, 298.15 K, machine-learned potential, ±0.5 kcal/mol)

## CCN1CCC([N+](=O)[O-])CC1=O

{"ion_formed": "CCN1CCC([N+](=O)[O-])CC1=[OH+]", "atom": "O", "proton_affinity_kcal_per_mol": 216.3}

## O=C(O)N(CO)C(F)F

{"ion_formed": "OCN(C(O)=[OH+])C(F)F", "atom": "O", "proton_affinity_kcal_per_mol": 194.7}
{"ion_formed": "O=C([OH2+])N(CO)C(F)F", "atom": "O", "proton_affinity_kcal_per_mol": 167.4}

## CC(C)c1cc2cccc(O)c2[nH]1

{"ion_formed": "CC(C)c1cc2cccc([OH2+])c2[nH]1", "atom": "O", "proton_affinity_kcal_per_mol": 181.3}